Computed isomers of C7H10ClNO (gas phase, 298.15 K, ±1.9 kJ/mol)

isomer: enthalpy above the lowest of these (kJ/mol)
CC#CCC[C@H](Cl)C(N)=O: 0.0
C#CCCC[C@H](Cl)C(N)=O: 17.3
N#CC[C@H](Cl)CC[C@@H]1CO1: 44.3
C#CC/N=C(\CCCl)OC: 150.5